Enthalpies of isomers (computed, isolated molecules, 298.15 K)

C13H11NO2 (±0.3 kcal/mol)

isomer	enthalpy above the lowest of these (kcal/mol)
O=C1N[C@@H](c2ccccc2)[C@H]1c1ccco1	0.0
O=C1N[C@@H](c2ccccc2)[C@@H]1c1ccco1	0.1

C6H10N2O4S (±0.2 kcal/mol)

isomer	enthalpy above the lowest of these (kcal/mol)
CS(=O)(=O)[C@@H]1OC[C@@H](CO)N1C#N	2.3
CS(=O)(=O)[C@@H]1OC[C@H](CO)N1C#N	0.0

C8H9NOS (±0.5 kcal/mol)

isomer	enthalpy above the lowest of these (kcal/mol)
COCC(=S)c1ccncc1	18.7
O/C(=C\S)Cc1ccncc1	0.0
N=C(Cc1cccs1)[C@@H]1CO1	28.9
C=Cc1cc(S)cc(CO)n1	1.9
C#C[C@@](N)(SC)c1ccco1	50.0

C12H17FN4O3S2 (±0.9 kcal/mol)

isomer	enthalpy above the lowest of these (kcal/mol)
O=CN1CCC[C@@H](S)[C@@]2(S(=O)(=O)c3nc[nH]n3)CCC[C@@]12F	0.0
CNCSc1nc(S(=O)(=O)[C@@H](O)CCn2cccc2)c(F)[nH]1	17.5